Reaction thermochemistry, calculated (gas phase, 298.15 K, machine-learned potential, ±0.8 kcal/mol):

reaction	heat of reaction (kcal/mol)
CSc1ccc(C(C)C)c(N(C)C)c1 + chlorine, ClCl → CSc1cc(Cl)c(C(C)C)c(N(C)C)c1 + hydrogen chloride, Cl	-26.4
CSc1ccc(C(N)=O)c(O)c1 + hydrogen peroxide, OO → CS(=O)c1ccc(C(N)=O)c(O)c1 + water, O	-49.1